Computed electron affinities of radicals (isolated molecules, 298.15 K, ±0.03 eV)

radical                           anion                              electron affinity (eV)
CC(C)(C)C12CO[C](C(N)=O)CC1CCS2   CC(C)(C)C12CO[C-](C(N)=O)CC1CCS2   1.028
CC(C)(C)C12COC(C([NH])=O)CC1CCS2  CC(C)(C)C12COC(C([NH-])=O)CC1CCS2  3.088
CC(C)(C)C12[N]CSCC1CCCC2C(N)=O    CC(C)(C)C12[N-]CSCC1CCCC2C(N)=O    2.067
CC(C)(C)C12NCSCC1CCC[C]2C(N)=O    CC(C)(C)C12NCSCC1CCC[C-]2C(N)=O    1.891
CC(C)(C)C12NCSCC1CCCC2C([NH])=O   CC(C)(C)C12NCSCC1CCCC2C([NH-])=O   3.164